Calculated reaction enthalpies from bond strengths (gas phase, 298.15 K, bond dissociation enthalpies in kcal/mol, ±0.6 kcal/mol)

CC(=O)NCC(=O)OCN + N -> CN + NCOC(=O)CNC=O: ΔH 17.3 kcal/mol
  broken: C-C in CC(=O)NCC(=O)OCN 89.2, N-H in N 107.2
  formed: C-N in CN 84.2, C-H in NCOC(=O)CNC=O 94.9

CC(=O)NCC(=O)OCN(C)C + S -> CN(C)COC(=O)CS + CC(N)=O: ΔH 2.7 kcal/mol
  broken: C-N in CC(=O)NCC(=O)OCN(C)C 92.4, S-H in S 90.9
  formed: C-S in CN(C)COC(=O)CS 69.0, N-H in CC(N)=O 111.6

CC(=O)NCC(=O)OCS(C)(=O)=O + CCl -> CNC(C)=O + CS(=O)(=O)COC(=O)CCl: ΔH 7.6 kcal/mol
  broken: N-C in CC(=O)NCC(=O)OCS(C)(=O)=O 94.0, C-Cl in CCl 83.6
  formed: N-C in CNC(C)=O 94.3, C-Cl in CS(=O)(=O)COC(=O)CCl 75.7

CC(=O)NCC(=O)OC[N+](=O)[O-] + OO -> O=C(O)OC[N+](=O)[O-] + CC(=O)NCO: ΔH -67.1 kcal/mol
  broken: C-C in CC(=O)NCC(=O)OC[N+](=O)[O-] 90.3, O-O in OO 50.1
  formed: C-O in O=C(O)OC[N+](=O)[O-] 114.5, C-O in CC(=O)NCO 93.0

CC(=O)NCOC(=O)CC(N)=O + Br -> CC(=O)Br + NCOC(=O)CC(N)=O: ΔH 12.0 kcal/mol
  broken: C-N in CC(=O)NCOC(=O)CC(N)=O 98.5, Br-H in Br 87.2
  formed: C-Br in CC(=O)Br 69.3, N-H in NCOC(=O)CC(N)=O 104.4

CC(=O)NCOC(=O)CCN + OO -> CC(=O)NCOC(=O)C(O)CN + O: ΔH -63.6 kcal/mol
  broken: C-H in CC(=O)NCOC(=O)CCN 96.5, O-O in OO 50.1
  formed: C-O in CC(=O)NCOC(=O)C(O)CN 91.6, H-O in O 118.6